Calculated heats of reaction (gas phase, 298.15 K, machine-learned potential, ±0.02 eV):

| reaction | type | heat of reaction (eV) | ΔG (eV) |
| --- | --- | --- | --- |
| C=C(C)CC(=N)N + C → C=CC + CCC(=N)N | exchange of groups with methane | 0.321 | 0.221 |
| C=C(C)CC(=N)N + C=CC=C → CC1(CC(=N)N)CC=CCC1 | Diels-Alder reaction with 1,3-butadiene | -1.610 | -0.922 |
| C=C(C)CC(=N)N + ClCl → C=C(C)C(Cl)C(=N)N + Cl | chlorination of a saturated carbon | -1.220 | -1.186 |
| C=C(C)CC(=N)N + O → CC(C)(O)CC(=N)N | addition of water to the C=C bond | -0.637 | -0.107 |
| C=CCCC(=N)N + [H][H] → C=CCCC(N)N | hydrogenation of the C=N bond | -0.535 | -0.183 |
| C=CCCC(=N)N + BrBr → N=C(N)CCC(Br)CBr | addition of bromine to the C=C bond | -1.334 | -0.833 |
| C=CCCC(=N)N + Br → N=C(N)CCCCBr | addition of hydrogen bromide to the C=C bond | -0.758 | -0.290 |
| C=CCCC(=N)N + C → C=C + CCCC(=N)N | exchange of groups with methane | 0.205 | 0.155 |
| CC#CCC(=N)N + [H][H] → CC#CCC(N)N | hydrogenation of the C=N bond | -0.578 | -0.192 |
| CC#CCC(=N)N + ClCl → CC#CC(Cl)C(=N)N + Cl | chlorination of a saturated carbon | -1.114 | -1.085 |
| CC#CCC(=N)N + C → C#CC + CCC(=N)N | exchange of groups with methane | 0.279 | 0.263 |
| CC#CCC(=N)N + [H][H] → CC=CCC(=N)N | hydrogenation of the C#C bond to C=C | -1.692 | -1.271 |
| CC(=O)CC(=N)N + CO → COC(C)(O)CC(=N)N | addition of methanol to the carbonyl group | -0.518 | 0.077 |
| CC(=O)CC(=N)N + C#N → CC(O)(C#N)CC(=N)N | addition of hydrogen cyanide to the carbonyl group | -0.614 | -0.097 |
| CC(=O)CC(=N)N + C → CCC(C)=O + N=CN | exchange of groups with methane | 0.300 | 0.181 |
| CC(=O)CC(=N)N + [H][H] → CC(O)CC(=N)N | hydrogenation of the C=O bond | -0.723 | -0.321 |
| CC(=O)NCC(=N)N + ClCl → N=C(N)CNC(=O)CCl + Cl | chlorination of a saturated carbon | -1.144 | -1.097 |
| CC(=O)NCC(=N)N + C → CC(=N)N + CNC(C)=O | exchange of groups with methane | 0.250 | 0.092 |
| CC(=O)NCC(=N)N + C → CC + N=C(N)CNC=O | exchange of groups with methane | 0.397 | 0.389 |
| CC(=O)NCC(=N)N + [H][H] → CC(=O)NCC(N)N | hydrogenation of the C=N bond | -0.532 | -0.178 |
| CC(C)(C)CC(=N)N + C → CCC(C)(C)C + N=CN | exchange of groups with methane | 0.318 | 0.216 |
| CC(C)(C)CC(=N)N + ClCl → CC(C)(C)C(Cl)C(=N)N + Cl | chlorination of a saturated carbon | -1.274 | -1.235 |
| CC(C)(C)CC(=N)N + [H][H] → CC(C)(C)CC(N)N | hydrogenation of the C=N bond | -0.442 | -0.068 |
| CC(C)(C)CC(=N)N + ClCl → CC(C)(CCl)CC(=N)N + Cl | chlorination of a saturated carbon | -1.327 | -1.290 |